**Conformers (calculated, isolated molecules, atoms numbered as in the SMILES, hydrogens last, machine-learned potential, ±0.1 kcal/mol)**

**NCCC(=S)c1ccco1**

conformer	shape	ΔE (kcal/mol)
1	H11-N1-C2-C3 -58°; N1-C2-C3-C4 -65°; C2-C3-C4-S5 97°; C3-C4-C6-C7 175°	0.00
2	H11-N1-C2-C3 -59°; N1-C2-C3-C4 180°; C2-C3-C4-S5 -96°; C3-C4-C6-C7 -176°	0.59
3	H11-N1-C2-C3 174°; N1-C2-C3-C4 179°; C2-C3-C4-S5 -96°; C3-C4-C6-C7 -179°	0.97
4	H11-N1-C2-C3 69°; N1-C2-C3-C4 -68°; C2-C3-C4-S5 -81°; C3-C4-C6-C7 -4°	1.00

**C[Si](C)(CS(N)(=O)=O)c1ccc(S)c(F)n1**

conformer	shape	ΔE (kcal/mol)
1	C1-Si2-C4-S5 -88°; Si2-C4-S5-N6 52°; C4-S5-N6-H25 143°; C1-Si2-C9-C10 -134°; C11-C12-S13-H29 -179°; hydrogen bond N6-H···N16 2.15 Å	0.00
2	C1-Si2-C4-S5 -40°; Si2-C4-S5-N6 -168°; C4-S5-N6-H25 -123°; C1-Si2-C9-C10 -2°; C11-C12-S13-H29 -179°	0.51
3	C1-Si2-C4-S5 64°; Si2-C4-S5-N6 -179°; C4-S5-N6-H25 -121°; C1-Si2-C9-C10 -114°; C11-C12-S13-H29 -179°	0.72
4	C1-Si2-C4-S5 -53°; Si2-C4-S5-N6 -70°; C4-S5-N6-H25 86°; C1-Si2-C9-C10 -125°; C11-C12-S13-H29 179°; hydrogen bond N6-H···N16 2.21 Å	1.21
5	C1-Si2-C4-S5 77°; Si2-C4-S5-N6 77°; C4-S5-N6-H25 -118°; C1-Si2-C9-C10 -8°; C11-C12-S13-H29 180°	1.25

**CCCCCc1ccc(C)cc1**

conformer	shape	ΔE (kcal/mol)
1	C1-C2-C3-C4 180°; C2-C3-C4-C5 -180°; C3-C4-C5-C6 -64°; C4-C5-C6-C7 -74°	0.00
2	C1-C2-C3-C4 179°; C2-C3-C4-C5 -179°; C3-C4-C5-C6 179°; C4-C5-C6-C7 -81°	0.08
3	C1-C2-C3-C4 -175°; C2-C3-C4-C5 -64°; C3-C4-C5-C6 -60°; C4-C5-C6-C7 -71°	0.29
4	C1-C2-C3-C4 64°; C2-C3-C4-C5 177°; C3-C4-C5-C6 -180°; C4-C5-C6-C7 88°	0.61
5	C1-C2-C3-C4 176°; C2-C3-C4-C5 64°; C3-C4-C5-C6 176°; C4-C5-C6-C7 87°	0.63

**c1nc2c(c(COc3ccc4c(c3)NCCC4)n1)CCCC2**

conformer	shape	ΔE (kcal/mol)
1	C4-C5-C6-O7 44°; C5-C6-O7-C8 65°; C6-O7-C8-C9 7°	0.00
2	C4-C5-C6-O7 57°; C5-C6-O7-C8 69°; C6-O7-C8-C9 -176°	0.44
3	C4-C5-C6-O7 -56°; C5-C6-O7-C8 -70°; C6-O7-C8-C9 -4°	0.91
4	C4-C5-C6-O7 -46°; C5-C6-O7-C8 -66°; C6-O7-C8-C9 -7°	1.05
5	C4-C5-C6-O7 60°; C5-C6-O7-C8 -175°; C6-O7-C8-C9 176°	1.13